## Computed deprotonation enthalpies of CCc1ccnc(O)c1 (gas phase, 298.15 K, machine-learned potential, ±2 kJ/mol)

| ion formed | atom | deprotonation enthalpy (kJ/mol) |
| --- | --- | --- |
| CCc1ccnc([O-])c1 | O | 1460 |